# Reaction enthalpies from bond strengths (calculated, gas phase, 298.15 K, bond dissociation enthalpies in kJ/mol, from a machine-learned potential, ±3 kJ/mol)

CC(=O)Oc1cccc(C(=O)CC(F)(F)F)c1 + O (water) -> O=C(CC(F)(F)F)c1cccc(O)c1 + CC(=O)O (acetic acid)
Broken: C-O in CC(=O)Oc1cccc(C(=O)CC(F)(F)F)c1 418.8, O-H in O (water) 496.4
Formed: C-O in O=C(CC(F)(F)F)c1cccc(O)c1 469.8, O-H in CC(=O)O (acetic acid) 457.3
ΔH = 915.2 - 927.1 = -11.9 kJ/mol

C#CC1CCN(c2ccccc2)C(=O)C1 + [H][H] (hydrogen) -> C#CC1CCNC(=O)C1 + c1ccccc1 (benzene)
Broken: N-C in C#CC1CCN(c2ccccc2)C(=O)C1 437.8, H-H in [H][H] (hydrogen) 435.4
Formed: N-H in C#CC1CCNC(=O)C1 451.6, C-H in c1ccccc1 (benzene) 471.0
ΔH = 873.2 - 922.6 = -49.4 kJ/mol

NCCC(O)C(O)S + Cl (hydrogen chloride) -> OC(S)C(O)CCl + CN (methylamine)
Broken: C-C in NCCC(O)C(O)S 360.4, Cl-H in Cl (hydrogen chloride) 431.1
Formed: C-Cl in OC(S)C(O)CCl 356.7, C-H in CN (methylamine) 387.8
ΔH = 791.5 - 744.5 = 47.0 kJ/mol